Calculated geometry (isolated molecules, Å, at the energy minimum):

26
C8H15NO2
H 1.27 -0.87 -0.80
C -1.70 0.45 -0.74
H -2.41 2.86 -1.43
C 0.81 -0.73 0.18
H -1.28 2.87 0.52
H 0.14 3.35 -0.42
C -1.47 -1.03 -0.86
H -0.29 -2.58 0.08
C -0.45 1.30 -0.69
H -2.43 -1.54 -0.81
O -2.82 0.93 -0.66
O -1.57 3.33 -1.48
H 1.30 -1.18 2.21
H -0.95 -1.40 1.20
N 2.18 -2.60 0.98
C -0.49 -1.52 0.21
H 0.02 1.21 -1.68
C -0.78 2.77 -0.45
H 2.64 -0.53 1.27
C 1.79 -1.22 1.24
H 2.77 -2.65 0.16
C 0.52 0.76 0.36
H 2.72 -2.97 1.75
H -1.04 -1.22 -1.85
H 1.44 1.33 0.33
H 0.09 0.91 1.36

Structure: NC[C@H]1CCC(=O)[C@@H](CO)C1